## Bond dissociation enthalpy by substituent, calculated (gas phase, 298.15 K, machine-learned potential, ±0.5 kcal/mol)

substituent: molecule; product; bond dissociation enthalpy (kcal/mol)
vinyl: C=CCCCC(C)=O; C=C[CH]CCC(C)=O + [H]; 85.6
phenyl: CC(=O)CCCc1ccccc1; CC(=O)CC[CH]c1ccccc1 + [H]; 89.1
formyl: CC(=O)CCCC=O; CC(=O)CC[CH]C=O + [H]; 90.7
amino: CC(=O)CCCN; CC(=O)CC[CH]N + [H]; 91.9
cyano: CC(=O)CCCC#N; CC(=O)CC[CH]C#N + [H]; 93.7
methylthio: CSCCCC(C)=O; CS[CH]CCC(C)=O + [H]; 93.9
carboxy: CC(=O)CCCC(=O)O; CC(=O)CC[CH]C(=O)O + [H]; 94.2
mercapto: CC(=O)CCCS; CC(=O)CC[CH]S + [H]; 94.3
methoxycarbonyl: COC(=O)CCCC(C)=O; COC(=O)[CH]CCC(C)=O + [H]; 94.4
2-hydroxyethyl: CC(=O)CCCCCO; CC(=O)CC[CH]CCO + [H]; 96.4
phosphonooxy: CC(=O)CCCOP(=O)(O)O; CC(=O)CC[CH]OP(=O)(O)O + [H]; 97.4
chloro: CC(=O)CCCCl; CC(=O)CC[CH]Cl + [H]; 98.0
benzyl: CC(=O)CCCCc1ccccc1; CC(=O)CC[CH]Cc1ccccc1 + [H]; 98.3
2-oxopropyl: CC(=O)CCCCC(C)=O; CC(=O)C[CH]CCC(C)=O + [H]; 98.5
methyl: CCCCC(C)=O; C[CH]CCC(C)=O + [H]; 99.0
ethyl: CCCCCC(C)=O; CC[CH]CCC(C)=O + [H]; 99.0
dimethoxyphosphoryloxy: COP(=O)(OC)OCCCC(C)=O; COP(=O)(OC)O[CH]CCC(C)=O + [H]; 99.1
bromo: CC(=O)CCCBr; CC(=O)CC[CH]Br + [H]; 99.2
propargyl: C#CCCCCC(C)=O; C#CC[CH]CCC(C)=O + [H]; 100.1
trifluoromethyl: CC(=O)CCCC(F)(F)F; CC(=O)CC[CH]C(F)(F)F + [H]; 101.7

vinyl: C=CC(C)(C)Cc1ccccc1; C=C[C](C)Cc1ccccc1 + [CH3]; 73.0
formyl: CC(C)(C=O)Cc1ccccc1; [CH3] + C[C](C=O)Cc1ccccc1; 76.1
phenyl: CC(C)(Cc1ccccc1)c1ccccc1; [CH3] + C[C](Cc1ccccc1)c1ccccc1; 76.4
acetyl: CC(=O)C(C)(C)Cc1ccccc1; C[C](Cc1ccccc1)C(C)=O + [CH3]; 77.7
carboxy: CC(C)(Cc1ccccc1)C(=O)O; [CH3] + C[C](Cc1ccccc1)C(=O)O; 79.6
carbamoyl: CC(C)(Cc1ccccc1)C(N)=O; [CH3] + C[C](Cc1ccccc1)C(N)=O; 81.6
amino: CC(C)(N)Cc1ccccc1; [CH3] + C[C](N)Cc1ccccc1; 82.2
mercapto: CC(C)(S)Cc1ccccc1; [CH3] + C[C](S)Cc1ccccc1; 83.3
tert-butyl: CC(C)(C)C(C)(C)Cc1ccccc1; C[C](Cc1ccccc1)C(C)(C)C + [CH3]; 83.6
nitro: CC(C)(Cc1ccccc1)[N+](=O)[O-]; [CH3] + C[C](Cc1ccccc1)[N+](=O)[O-]; 84.9
cyclopropyl: CC(C)(Cc1ccccc1)C1CC1; [CH3] + C[C](Cc1ccccc1)C1CC1; 85.0
hydroxy: CC(C)(O)Cc1ccccc1; [CH3] + C[C](O)Cc1ccccc1; 86.2
methylsulfonyl: CC(C)(Cc1ccccc1)S(C)(=O)=O; [CH3] + C[C](Cc1ccccc1)S(C)(=O)=O; 86.3
benzyl: CC(C)(Cc1ccccc1)Cc1ccccc1; [CH3] + C[C](Cc1ccccc1)Cc1ccccc1; 86.5
methyl: CC(C)(C)Cc1ccccc1; [CH3] + C[C](C)Cc1ccccc1; 87.2
chloro: CC(C)(Cl)Cc1ccccc1; [CH3] + C[C](Cl)Cc1ccccc1; 87.7
hydroxymethyl: CC(C)(CO)Cc1ccccc1; [CH3] + C[C](CO)Cc1ccccc1; 87.7
acetoxy: CC(=O)OC(C)(C)Cc1ccccc1; C[C](Cc1ccccc1)OC(C)=O + [CH3]; 88.9
trifluoromethyl: CC(C)(Cc1ccccc1)C(F)(F)F; [CH3] + C[C](Cc1ccccc1)C(F)(F)F; 89.3
fluoro: CC(C)(F)Cc1ccccc1; [CH3] + C[C](F)Cc1ccccc1; 91.2

H: COCCC(C)=O; CO[CH]CC(C)=O + [H]; 94.8
carboxymethyl: CC(=O)CCOCCC(=O)O; CC(=O)C[CH]OCCC(=O)O + [H]; 95.3
difluoromethyl: CC(=O)CCOCC(F)F; CC(=O)C[CH]OCC(F)F + [H]; 95.4
fluoromethyl: CC(=O)CCOCCF; CC(=O)C[CH]OCCF + [H]; 95.6
4-(trifluoromethyl)phenyl: CC(=O)CCOCc1ccc(C(F)(F)F)cc1; CC(=O)C[CH]OCc1ccc(C(F)(F)F)cc1 + [H]; 95.7
trifluoromethyl: CC(=O)CCOCC(F)(F)F; CC(=O)C[CH]OCC(F)(F)F + [H]; 96.7